**Conformers, calculated (gas phase, atoms numbered as in the SMILES, hydrogens last, from a machine-learned potential, ±0.1 kcal/mol)**

NC(=O)[C@H](O)/C=C\C(=O)[C@@H]1CO1:

conformer,shape,energy above the lowest (kcal/mol)
1,H13-N1-C2-O3 -3°; N1-C2-C4-O5 -170°; C2-C4-O5-H16 -6°; C2-C4-C6-C7 -99°; C6-C7-C8-O9 27°; hydrogen bond N1-H···O9 1.97 Å; hydrogen bond O5-H···O3 1.94 Å,0.00
2,H13-N1-C2-O3 -4°; N1-C2-C4-O5 -169°; C2-C4-O5-H16 -7°; C2-C4-C6-C7 -97°; C6-C7-C8-O9 23°; hydrogen bond N1-H···O9 1.95 Å; hydrogen bond O5-H···O3 1.94 Å,2.45
3,H13-N1-C2-O3 -174°; N1-C2-C4-O5 -15°; C2-C4-O5-H16 167°; C2-C4-C6-C7 179°; C6-C7-C8-O9 -6°; hydrogen bond O5-H···O9 1.83 Å,2.48

NC(=O)[C@H](O)/C=C\C(=O)CO:

conformer,shape,energy above the lowest (kcal/mol)
1,H12-N1-C2-O3 -3°; N1-C2-C4-O5 -168°; C2-C4-O5-H15 -8°; C2-C4-C6-C7 -96°; C6-C7-C8-O9 21°; hydrogen bond N1-H···O9 1.98 Å; hydrogen bond O5-H···O3 1.94 Å; hydrogen bond O11-H···O9 2.03 Å,0.00
2,H12-N1-C2-O3 -173°; N1-C2-C4-O5 -16°; C2-C4-O5-H15 167°; C2-C4-C6-C7 -179°; C6-C7-C8-O9 -10°; hydrogen bond O5-H···O9 1.86 Å; hydrogen bond O11-H···O9 2.03 Å,1.89
3,H12-N1-C2-O3 -2°; N1-C2-C4-O5 -169°; C2-C4-O5-H15 -7°; C2-C4-C6-C7 -98°; C6-C7-C8-O9 26°; hydrogen bond N1-H···O9 1.96 Å; hydrogen bond O5-H···O3 1.94 Å,3.12
4,H12-N1-C2-O3 -6°; N1-C2-C4-O5 -31°; C2-C4-O5-H15 -72°; C2-C4-C6-C7 49°; C6-C7-C8-O9 49°; hydrogen bond O5-H···O9 2.01 Å; hydrogen bond O11-H···O3 2.01 Å,3.76

NC(=O)[C@H](O)/C=C\C(=O)OC(F)(F)F:

conformer,shape,energy above the lowest (kcal/mol)
1,H15-N1-C2-O3 -3°; N1-C2-C4-O5 -168°; C2-C4-O5-H18 -9°; C2-C4-C6-C7 -97°; C6-C7-C8-O9 19°; hydrogen bond N1-H···O9 2.02 Å; hydrogen bond O5-H···O3 1.95 Å,0.00
2,H15-N1-C2-O3 -173°; N1-C2-C4-O5 -17°; C2-C4-O5-H18 164°; C2-C4-C6-C7 -176°; C6-C7-C8-O9 -9°; hydrogen bond O5-H···O9 1.93 Å,1.90
3,H15-N1-C2-O3 -172°; N1-C2-C4-O5 -171°; C2-C4-O5-H18 -6°; C2-C4-C6-C7 -99°; C6-C7-C8-O9 25°; hydrogen bond N1-H···O9 2.01 Å; hydrogen bond O5-H···O3 1.94 Å,4.28
4,H15-N1-C2-O3 -173°; N1-C2-C4-O5 -26°; C2-C4-O5-H18 -66°; C2-C4-C6-C7 69°; C6-C7-C8-O9 12°; hydrogen bond O5-H···O9 1.89 Å,4.48

NC(=O)[C@H](O)/C=C/C(=O)c1ccc(Cl)cc1:

conformer,shape,energy above the lowest (kcal/mol)
1,H17-N1-C2-O3 171°; N1-C2-C4-O5 -180°; C2-C4-O5-H20 3°; C2-C4-C6-C7 115°; C6-C7-C8-O9 8°; hydrogen bond O5-H···O3 1.94 Å,0.00
2,H17-N1-C2-O3 174°; N1-C2-C4-O5 -178°; C2-C4-O5-H20 1°; C2-C4-C6-C7 115°; C6-C7-C8-O9 -7°; hydrogen bond O5-H···O3 1.94 Å,0.05
3,H17-N1-C2-O3 175°; N1-C2-C4-O5 -177°; C2-C4-O5-H20 0°; C2-C4-C6-C7 115°; C6-C7-C8-O9 -10°; hydrogen bond O5-H···O3 1.94 Å,0.07
4,H17-N1-C2-O3 4°; N1-C2-C4-O5 175°; C2-C4-O5-H20 7°; C2-C4-C6-C7 -108°; C6-C7-C8-O9 -145°; hydrogen bond O5-H···O3 1.95 Å,0.45
5,H17-N1-C2-O3 6°; N1-C2-C4-O5 172°; C2-C4-O5-H20 9°; C2-C4-C6-C7 -114°; C6-C7-C8-O9 -20°; hydrogen bond O5-H···O3 1.96 Å,0.58

NC(=O)/C=C/[C@H](O)C(F)F:

conformer,shape,energy above the lowest (kcal/mol)
1,H11-N1-C2-O3 177°; N1-C2-C4-C5 178°; C4-C5-C6-O7 -2°; C5-C6-O7-H16 178°; C5-C6-C8-F9 -64°,0.00
2,H11-N1-C2-O3 178°; N1-C2-C4-C5 179°; C4-C5-C6-O7 -10°; C5-C6-O7-H16 -62°; C5-C6-C8-F9 62°,1.19
3,H11-N1-C2-O3 -179°; N1-C2-C4-C5 -178°; C4-C5-C6-O7 2°; C5-C6-O7-H16 -174°; C5-C6-C8-F9 -180°,1.34
4,H11-N1-C2-O3 -5°; N1-C2-C4-C5 -179°; C4-C5-C6-O7 -139°; C5-C6-O7-H16 -178°; C5-C6-C8-F9 -68°,1.66
5,H11-N1-C2-O3 -5°; N1-C2-C4-C5 -177°; C4-C5-C6-O7 3°; C5-C6-O7-H16 91°; C5-C6-C8-F9 -170°,2.22

NC(=O)/C=C\[C@H](O)C(F)F:

conformer,shape,energy above the lowest (kcal/mol)
1,H11-N1-C2-O3 -2°; N1-C2-C4-C5 -167°; C4-C5-C6-O7 -67°; C5-C6-O7-H16 70°; C5-C6-C8-F9 55°; hydrogen bond O7-H···O3 1.88 Å,0.00
2,H11-N1-C2-O3 -5°; N1-C2-C4-C5 -164°; C4-C5-C6-O7 -69°; C5-C6-O7-H16 72°; C5-C6-C8-F9 -52°; hydrogen bond O7-H···O3 1.90 Å,0.78
3,H11-N1-C2-O3 -178°; N1-C2-C4-C5 -177°; C4-C5-C6-O7 42°; C5-C6-O7-H16 -58°; C5-C6-C8-F9 -168°; hydrogen bond O7-H···O3 1.77 Å,0.99
4,H11-N1-C2-O3 -167°; N1-C2-C4-C5 31°; C4-C5-C6-O7 -76°; C5-C6-O7-H16 -56°; C5-C6-C8-F9 61°; hydrogen bond N1-H···O7 2.04 Å,3.11